Vibrations, computed (isolated molecules, harmonic)

F[C@H]1CCS[C@H]1/N=C/[C@@]12CC[C@H](Cl)[C@@H]1NCO2, C11H16ClFN2OS

Vibrational wavenumbers, cm⁻¹: 18, 32, 47, 74, 83, 119, 146, 182, 205, 214, 271, 285, 330, 340, 372, 392, 409, 450, 491, 529, 577, 611, 643, 654, 682, 696, 706, 742, 775, 810, 858, 880, 898, 903, 940, 960, 966, 976, 981, 986, 1005, 1032, 1051, 1053, 1065, 1077, 1117, 1130, 1164, 1165, 1182, 1193, 1204, 1214, 1242, 1253, 1269, 1282, 1296, 1306, 1318, 1326, 1336, 1343, 1348, 1357, 1365, 1376, 1379, 1396, 1476, 1484, 1495, 1496, 1497, 1532, 1723, 3024, 3047, 3059, 3066, 3068, 3072, 3080, 3083, 3099, 3117, 3121, 3127, 3138, 3144, 3144, 3505
Zero-point energy: 710 kJ/mol
Entropy at 298.15 K (vibrations below 60 cm^-1 counted as 60): 528.4 J/(mol K)
Rotational constants (GHz): 0.871, 0.205, 0.182

COC(=O)N[C@]1(OC(F)(F)F)CCCC(C)(C)[C@H](S)S1, C11H18F3NO3S2

Vibrational wavenumbers, cm⁻¹: 30, 37, 56, 60, 64, 75, 117, 124, 138, 160, 181, 189, 204, 224, 232, 252, 259, 270, 277, 294, 314, 333, 340, 358, 365, 381, 402, 414, 454, 478, 492, 521, 544, 577, 626, 671, 680, 690, 717, 739, 773, 790, 799, 831, 856, 877, 901, 924, 952, 964, 983, 994, 1013, 1019, 1045, 1069, 1103, 1128, 1163, 1190, 1202, 1204, 1210, 1219, 1224, 1232, 1263, 1267, 1272, 1284, 1305, 1316, 1336, 1376, 1397, 1403, 1409, 1425, 1474, 1485, 1489, 1497, 1498, 1502, 1508, 1511, 1512, 1519, 1535, 1807, 2706, 3030, 3031, 3035, 3046, 3067, 3076, 3085, 3094, 3106, 3110, 3113, 3117, 3125, 3138, 3151, 3181, 3625
Zero-point energy: 779 kJ/mol
Entropy at 298.15 K (vibrations below 60 cm^-1 counted as 60): 634.2 J/(mol K)
Rotational constants (GHz): 0.400, 0.220, 0.165

COC(=O)N[C@]1(OC(F)(F)F)CCCC(C)(C)[C@@H](S)S1, C11H18F3NO3S2

Vibrational wavenumbers, cm⁻¹: 33, 42, 52, 61, 68, 89, 104, 124, 143, 162, 179, 192, 207, 218, 234, 249, 253, 264, 277, 288, 296, 334, 344, 351, 368, 378, 401, 416, 454, 484, 497, 515, 522, 580, 626, 642, 680, 692, 718, 736, 773, 789, 801, 821, 861, 874, 900, 934, 952, 966, 986, 1007, 1013, 1030, 1055, 1062, 1100, 1138, 1161, 1190, 1201, 1204, 1208, 1215, 1220, 1230, 1254, 1270, 1273, 1279, 1310, 1314, 1338, 1380, 1397, 1403, 1411, 1426, 1473, 1487, 1489, 1497, 1498, 1503, 1511, 1511, 1513, 1519, 1529, 1805, 2707, 3031, 3032, 3038, 3049, 3068, 3078, 3089, 3101, 3106, 3110, 3114, 3118, 3118, 3130, 3151, 3181, 3633
Zero-point energy: 779 kJ/mol
Entropy at 298.15 K (vibrations below 60 cm^-1 counted as 60): 633.7 J/(mol K)
Rotational constants (GHz): 0.449, 0.195, 0.177

C=C/C=C(\C(=O)C(=C)C)C(F)F, C9H10F2O

Vibrational wavenumbers, cm⁻¹: 40, 54, 59, 90, 121, 155, 166, 189, 229, 295, 314, 336, 346, 373, 439, 538, 568, 588, 640, 675, 696, 797, 846, 912, 939, 952, 967, 973, 1006, 1020, 1043, 1072, 1096, 1142, 1177, 1240, 1324, 1329, 1382, 1388, 1414, 1425, 1448, 1464, 1481, 1498, 1645, 1679, 1698, 1707, 3048, 3116, 3117, 3142, 3150, 3154, 3171, 3187, 3249, 3249
Zero-point energy: 446 kJ/mol
Entropy at 298.15 K (vibrations below 60 cm^-1 counted as 60): 473.3 J/(mol K)
Rotational constants (GHz): 0.956, 0.803, 0.531

C=C(OCC)[C@]1(F)CCC[C@@]1(Cc1ncncn1)C(F)(F)F, C14H17F4N3O

Vibrational wavenumbers, cm⁻¹: 28, 39, 49, 60, 66, 82, 102, 112, 128, 140, 150, 177, 217, 234, 240, 262, 279, 298, 312, 335, 350, 367, 386, 395, 448, 465, 476, 528, 558, 570, 617, 637, 654, 670, 702, 708, 736, 751, 777, 822, 837, 849, 855, 859, 882, 894, 935, 953, 981, 996, 1009, 1024, 1044, 1052, 1063, 1095, 1109, 1125, 1136, 1150, 1155, 1177, 1182, 1191, 1201, 1216, 1230, 1252, 1256, 1279, 1291, 1308, 1314, 1318, 1347, 1348, 1359, 1378, 1390, 1409, 1425, 1435, 1444, 1466, 1482, 1490, 1494, 1496, 1510, 1519, 1532, 1589, 1611, 1698, 3020, 3051, 3063, 3075, 3076, 3090, 3103, 3116, 3133, 3137, 3139, 3143, 3153, 3188, 3192, 3195, 3291
Zero-point energy: 806 kJ/mol
Entropy at 298.15 K (vibrations below 60 cm^-1 counted as 60): 617.9 J/(mol K)
Rotational constants (GHz): 0.401, 0.240, 0.192

C#CN1C[C@H](S[C@H]2CCCO[C@H]2CF)C[C@H]1NC, C13H21FN2OS

Vibrational wavenumbers, cm⁻¹: 20, 32, 42, 62, 93, 98, 118, 125, 144, 160, 184, 200, 219, 242, 269, 294, 314, 342, 348, 381, 401, 436, 468, 474, 509, 527, 554, 565, 605, 627, 657, 662, 707, 757, 791, 823, 847, 874, 888, 920, 946, 950, 957, 969, 985, 1024, 1027, 1057, 1074, 1078, 1088, 1115, 1127, 1148, 1152, 1157, 1160, 1164, 1195, 1213, 1240, 1242, 1257, 1269, 1282, 1292, 1302, 1310, 1319, 1326, 1336, 1359, 1365, 1380, 1386, 1389, 1392, 1417, 1448, 1462, 1481, 1485, 1489, 1490, 1500, 1506, 1510, 1510, 1532, 2182, 2967, 2983, 3014, 3014, 3020, 3043, 3050, 3056, 3060, 3070, 3074, 3078, 3091, 3100, 3115, 3116, 3128, 3130, 3140, 3469, 3517
Zero-point energy: 874 kJ/mol
Entropy at 298.15 K (vibrations below 60 cm^-1 counted as 60): 583.1 J/(mol K)
Rotational constants (GHz): 0.664, 0.230, 0.190